Calculated positions (Å) and forces (kcal/mol/Å, ±0.2), distorted molecules. Atoms in the order of the SMILES, hydrogens last

C=CC(=O)CCCl

Energy above the relaxed shape: 49.6 kcal/mol

atom x y z Fx Fy Fz
C1 -0.604 0.884 2.106 -7.8 -72.3 -14.5
C2 -0.177 1.453 0.998 3.2 122.4 84.4
C3 0.232 0.965 -0.163 1.8 -178.6 -148.8
O4 0.669 1.473 -1.160 10.4 34.5 6.8
C5 -0.048 -0.850 -0.434 31.7 114.8 112.4
C6 0.410 -1.173 -1.727 14.8 -67.5 16.4
Cl7 0.204 -2.988 -1.706 4.5 -1.9 -21.2
H8 -0.778 -0.231 2.176 4.7 34.6 -2.1
H9 -0.790 1.468 2.941 -9.0 19.7 34.0
H10 0.075 2.546 0.978 -15.0 -14.6 13.8
H11 -1.054 -0.997 -0.229 -44.1 -8.1 0.8
H12 0.504 -1.213 0.474 -3.1 -7.6 -30.7
H13 1.409 -0.970 -1.872 51.9 3.9 -3.5
H14 -0.072 -0.756 -2.517 -44.1 20.8 -47.8

Bond to hydrogen, length, relaxed length, force on H away from its neighbour:
C1–H8 1.131 1.081 -35.0
C1–H9 1.036 1.079 40.1
C2–H10 1.122 1.081 -17.8
C5–H11 1.037 1.092 44.1
C5–H12 1.123 1.092 -23.9
C6–H13 1.030 1.083 51.6
C6–H14 1.015 1.085 66.7

COC(=O)/C=C\C[C@@H]1CO1

Energy above the relaxed shape: 63.0 kcal/mol

atom x y z Fx Fy Fz
C1 -0.183 1.069 -3.676 13.6 109.9 -29.8
O2 -1.005 0.325 -2.922 47.6 -35.3 113.7
C3 -0.307 0.203 -1.670 5.6 -16.9 78.2
O4 0.774 0.726 -1.214 -105.6 -37.8 -79.1
C5 -1.159 -0.731 -0.758 -57.0 -7.3 -39.4
C6 -0.834 -1.270 0.411 54.9 39.3 15.2
C7 0.473 -0.890 1.088 11.0 -56.1 54.3
C8 0.370 0.255 2.065 -14.9 -33.3 -82.7
C9 1.060 0.309 3.244 146.6 -44.6 159.7
O10 -0.222 -0.075 3.274 -98.3 -3.1 15.7
H11 0.783 0.715 -3.912 27.5 -15.6 14.1
H12 -0.644 1.144 -4.590 -28.0 5.9 -54.9
H13 -0.155 2.165 -3.300 9.7 -40.1 -9.0
H14 -2.233 -1.065 -1.040 46.3 23.9 -11.2
H15 -1.481 -1.889 1.016 -5.9 0.9 -9.3
H16 0.696 -1.784 1.783 0.8 26.1 -23.3
H17 1.349 -0.729 0.480 -4.0 -1.9 -14.4
H18 0.160 1.156 1.623 -26.4 50.2 -20.5
H19 1.699 -0.658 3.603 -16.0 54.6 -29.6
H20 1.316 1.162 3.987 -7.6 -18.9 -47.8

Bond to hydrogen, length, relaxed length, force on H away from its neighbour:
C1–H11 1.056 1.087 27.2
C1–H12 1.026 1.083 61.9
C1–H13 1.159 1.087 -40.6
C5–H14 1.160 1.080 -47.0
C6–H15 1.081 1.084 -2.2
C7–H16 1.154 1.091 -34.1
C7–H17 1.078 1.087 4.6
C8–H18 1.025 1.084 58.4
C9–H19 1.213 1.083 -60.7
C9–H20 1.160 1.083 -46.2

NC(=O)[C@@H]1C(=O)N[C@H]1c1ccc(N)cc1

Energy above the relaxed shape: 9.3 kcal/mol

atom x y z Fx Fy Fz
N1 -0.449 -1.668 3.959 -5.9 -16.0 33.9
C2 0.239 -1.507 2.814 -60.6 26.5 -17.9
O3 1.329 -1.908 2.566 43.9 -16.1 -2.8
C4 -0.578 -0.694 1.782 24.6 -4.2 -6.8
C5 -2.016 -1.043 1.602 -65.9 -9.6 54.6
O6 -2.971 -1.136 2.397 37.9 4.8 -33.2
N7 -1.885 -1.316 0.295 -19.4 -3.9 -3.7
C8 -0.452 -1.115 0.274 25.2 -2.7 1.2
C9 0.065 -0.109 -0.686 2.1 6.8 -8.5
C10 -0.684 1.019 -1.009 21.8 9.1 -16.7
C11 -0.178 1.989 -1.905 7.4 -36.9 8.8
C12 1.053 1.797 -2.516 40.4 -30.9 26.0
N13 1.585 2.720 -3.409 17.4 -15.7 -5.8
C14 1.863 0.635 -2.130 -57.1 40.9 -9.7
C15 1.339 -0.297 -1.257 -11.9 21.1 -7.0
H16 -1.463 -1.480 4.022 24.0 -3.1 -6.9
H17 -0.003 -2.254 4.679 -12.1 13.6 -14.8
H18 -0.403 0.369 1.919 0.3 2.0 1.8
H19 -2.563 -1.716 -0.341 7.9 2.4 0.7
H20 0.124 -2.032 0.168 -2.1 -3.5 2.4
H21 -1.660 1.164 -0.591 -7.1 0.2 4.6
H22 -0.756 2.828 -2.168 -15.6 21.2 -4.3
H23 1.175 3.624 -3.349 0.9 12.3 -1.8
H24 2.608 2.707 -3.533 -26.3 2.6 5.3
H25 2.795 0.534 -2.614 22.4 -7.2 -6.2
H26 1.905 -1.166 -1.027 8.0 -13.6 6.6

Bond to hydrogen, length, relaxed length, force on H away from its neighbour:
N1–H16 1.033 1.008 -24.5
N1–H17 1.030 1.004 -23.3
C4–H18 1.086 1.088 2.2
N7–H19 1.012 1.007 -6.7
C8–H20 1.088 1.089 1.6
C10–H21 1.072 1.082 8.3
C11–H22 1.052 1.082 26.5
N13–H23 0.994 1.007 10.7
N13–H24 1.031 1.007 -26.8
C14–H25 1.055 1.082 23.3
C15–H26 1.062 1.081 16.8

COc1ccc(CC(=O)[C@@H]2CO2)cc1

Energy above the relaxed shape: 9.4 kcal/mol

atom x y z Fx Fy Fz
C1 2.025 -3.726 0.049 -20.4 13.9 3.4
O2 2.480 -2.394 0.016 -10.6 3.7 2.3
C3 1.550 -1.459 0.332 -10.1 22.4 -5.6
C4 1.988 -0.120 0.254 16.5 -14.3 1.2
C5 1.125 0.903 0.558 20.1 37.1 -12.3
C6 -0.197 0.652 0.867 -29.2 36.0 14.1
C7 -1.197 1.776 1.155 42.0 24.6 12.9
C8 -2.273 1.872 0.142 -19.7 -14.1 -6.2
O9 -3.390 1.459 0.396 0.9 6.3 -7.5
C10 -1.981 2.429 -1.226 60.8 -39.1 14.9
C11 -0.974 1.758 -2.122 7.0 1.1 48.9
O12 -0.673 2.990 -1.406 -13.0 -8.1 -19.1
C13 -0.654 -0.619 0.962 29.6 -50.4 -17.2
C14 0.209 -1.699 0.658 10.5 0.6 7.4
H15 1.708 -4.015 1.033 -7.6 -0.2 13.6
H16 2.861 -4.289 -0.180 35.8 -28.4 -14.6
H17 1.226 -3.928 -0.662 -0.9 3.7 -2.3
H18 3.030 0.080 -0.021 -11.1 -2.9 3.2
H19 1.492 1.963 0.480 -11.2 -27.5 2.9
H20 -1.655 1.637 2.145 1.9 1.2 -9.8
H21 -0.608 2.732 1.143 -14.0 -16.5 3.2
H22 -2.771 2.899 -1.685 -37.9 27.6 -21.2
H23 -1.076 1.789 -3.183 -3.3 9.9 -12.1
H24 -0.387 0.911 -1.732 -12.1 9.1 -4.7
H25 -1.651 -0.875 1.207 -20.7 3.1 5.8
H26 -0.142 -2.716 0.752 -3.3 1.2 -1.2

Bond to hydrogen, length, relaxed length, force on H away from its neighbour:
C1–H15 1.073 1.091 14.8
C1–H16 1.034 1.085 47.7
C1–H17 1.088 1.091 1.5
C4–H18 1.096 1.080 -11.9
C5–H19 1.124 1.081 -29.8
C7–H20 1.100 1.088 -9.8
C7–H21 1.123 1.090 -21.4
C10–H22 1.027 1.084 51.2
C11–H23 1.066 1.081 12.6
C11–H24 1.102 1.082 -15.1
C13–H25 1.058 1.083 20.1
C14–H26 1.080 1.079 -0.2

CC(=C=O)CCc1ccccc1

Energy above the relaxed shape: 8.0 kcal/mol

atom x y z Fx Fy Fz
C1 -1.568 -1.655 1.872 -18.7 -7.4 15.7
C2 -0.208 -1.083 1.763 8.0 21.0 14.6
C3 0.112 -0.044 2.520 3.4 -13.3 -15.6
O4 0.448 0.866 3.162 -1.1 4.8 6.0
C5 0.789 -1.609 0.786 -23.5 -42.2 -11.5
C6 0.381 -1.464 -0.678 10.9 74.5 4.4
C7 0.309 0.058 -1.007 -47.5 -23.0 -6.7
C8 1.438 0.786 -1.227 47.0 -10.1 2.4
C9 1.424 2.140 -1.491 3.7 -2.8 6.6
C10 0.218 2.781 -1.512 -1.7 46.5 -21.8
C11 -0.968 2.094 -1.385 -35.7 2.6 7.4
C12 -0.942 0.744 -1.121 13.0 -33.4 10.0
H13 -1.545 -2.725 2.099 2.5 1.4 -2.1
H14 -2.150 -1.185 2.681 5.3 -2.3 -8.5
H15 -2.119 -1.526 0.951 -5.8 0.4 -6.7
H16 1.737 -1.184 0.961 26.5 10.9 1.5
H17 0.866 -2.702 0.914 4.9 4.7 10.4
H18 -0.560 -1.878 -0.893 -30.0 -15.9 0.0
H19 1.078 -1.917 -1.346 16.2 -9.3 -6.0
H20 2.421 0.298 -1.170 -9.8 0.6 -1.1
H21 2.347 2.675 -1.640 1.9 2.2 -0.8
H22 0.211 3.854 -1.747 -3.3 -10.8 5.5
H23 -1.960 2.594 -1.444 23.1 -5.6 -0.2
H24 -1.876 0.184 -0.966 10.8 6.6 -3.4

Bond to hydrogen, length, relaxed length, force on H away from its neighbour:
C1–H13 1.094 1.091 -1.8
C1–H14 1.102 1.088 -10.0
C1–H15 1.081 1.091 8.7
C5–H16 1.054 1.092 28.5
C5–H17 1.103 1.094 -3.1
C6–H18 1.050 1.091 33.1
C6–H19 1.066 1.092 18.3
C8–H20 1.099 1.083 -9.1
C9–H21 1.077 1.081 2.8
C10–H22 1.098 1.081 -11.7
C11–H23 1.112 1.082 -23.1
C12–H24 1.100 1.083 -13.0

C=C[C@@H](N)N/C=C/Oc1ccccc1

Energy above the relaxed shape: 6.6 kcal/mol

atom x y z Fx Fy Fz
C1 2.723 -0.475 -0.281 -0.3 0.0 -0.8
C2 2.425 -1.200 0.794 0.2 -0.1 0.7
C3 1.589 -2.449 0.759 -0.1 -0.5 0.1
N4 2.387 -3.551 1.276 0.3 -0.3 -0.4
N5 0.418 -2.388 1.608 0.1 0.0 0.2
C6 -0.605 -1.488 1.329 0.3 0.2 -0.8
C7 -0.793 -0.828 0.184 0.3 0.1 -0.5
O8 -1.974 -0.132 0.003 -1.4 -0.2 0.1
C9 -1.861 1.141 -0.483 0.4 6.9 -2.5
C10 -3.041 1.729 -0.934 -19.9 30.9 -16.1
C11 -3.090 3.058 -1.459 136.3 -68.2 52.0
C12 -1.822 3.736 -1.489 -38.3 -2.1 -6.2
C13 -0.654 3.142 -1.033 -5.7 -1.7 -0.6
C14 -0.662 1.845 -0.524 -0.7 -1.1 0.4
H15 3.332 0.414 -0.214 0.1 0.2 0.0
H16 2.362 -0.755 -1.264 0.2 0.0 0.4
H17 2.789 -0.914 1.775 0.0 0.0 -0.2
H18 1.234 -2.607 -0.268 -0.1 0.2 0.1
H19 3.259 -3.618 0.769 -0.4 -0.1 0.2
H20 1.884 -4.422 1.158 0.1 0.4 0.0
H21 0.668 -2.440 2.584 -0.1 0.2 -0.3
H22 -1.346 -1.384 2.109 -0.3 0.0 0.5
H23 -0.120 -0.837 -0.661 -0.2 0.0 0.3
H24 -3.958 1.158 -0.888 0.9 -3.1 1.4
H25 -3.935 3.475 -1.779 -73.7 36.2 -27.9
H26 -1.806 4.743 -1.879 3.5 2.0 -0.1
H27 0.279 3.689 -1.066 -1.7 0.2 -0.3
H28 0.247 1.396 -0.151 0.1 0.0 0.0

Bond to hydrogen, length, relaxed length, force on H away from its neighbour:
C1–H15 1.080 1.080 0.2
C1–H16 1.084 1.084 -0.4
C2–H17 1.085 1.085 -0.2
C3–H18 1.098 1.098 -0.1
N4–H19 1.011 1.011 -0.4
N4–H20 1.013 1.013 -0.4
N5–H21 1.009 1.009 -0.3
C6–H22 1.081 1.081 0.6
C7–H23 1.080 1.080 -0.4
C10–H24 1.081 1.081 0.9
C11–H25 0.995 1.081 86.7
C12–H26 1.080 1.080 2.0
C13–H27 1.082 1.082 -1.4
C14–H28 1.080 1.080 0.1